Reaction enthalpies from bond strengths (calculated, isolated molecules, 298.15 K, bond dissociation enthalpies in kcal/mol, ±0.5 kcal/mol)

CC(=O)ONCc1ccccc1 + hydrogen chloride (Cl) → acetyl chloride (CC(=O)Cl) + ONCc1ccccc1; broken C-O in CC(=O)ONCc1ccccc1 69.9, Cl-H in hydrogen chloride (Cl) 103.0; formed C-Cl in acetyl chloride (CC(=O)Cl) 84.2, O-H in ONCc1ccccc1 75.4; ΔH 172.9 - 159.6 = 13.3 kcal/mol

CC#CCC(F)C#N + hydrogen chloride (Cl) → CC#CCC(F)Cl + hydrogen cyanide (C#N); broken C-C in CC#CCC(F)C#N 115.6, Cl-H in hydrogen chloride (Cl) 103.0; formed C-Cl in CC#CCC(F)Cl 85.8, C-H in hydrogen cyanide (C#N) 126.3; ΔH 218.6 - 212.1 = 6.5 kcal/mol